## Vibrations, computed (gas phase, harmonic)

### CO[C@]1(C=O)CC[C@H]2CC[C@H](F)[C@@H]2CN1, C11H18FNO2

Frequencies (harmonic, cm-1): 45, 69, 86, 98, 119, 151, 168, 205, 223, 242, 274, 297, 321, 359, 370, 380, 449, 460, 502, 543, 580, 616, 622, 671, 734, 780, 806, 819, 869, 902, 908, 941, 959, 975, 1009, 1015, 1048, 1066, 1076, 1101, 1124, 1139, 1140, 1151, 1168, 1183, 1186, 1214, 1219, 1255, 1260, 1278, 1293, 1308, 1309, 1326, 1340, 1349, 1352, 1372, 1379, 1391, 1399, 1413, 1421, 1470, 1480, 1490, 1493, 1495, 1506, 1509, 1523, 1541, 1782, 2953, 2979, 3008, 3009, 3021, 3040, 3042, 3042, 3069, 3071, 3085, 3090, 3098, 3099, 3101, 3125, 3150, 3543
Zero-point energy: 179.6 kcal/mol
Entropy at 298.15 K (vibrations below 60 cm^-1 counted as 60): 498.0 J/(mol K)
Rotational constants (GHz): 1.143, 0.378, 0.339

### CO[C@]1(C=O)CCN(C(=O)O[C@@H]2CCSC2)C1, C11H17NO4S

Frequencies (harmonic, cm-1): 10, 34, 48, 62, 84, 107, 112, 130, 165, 178, 188, 203, 220, 261, 272, 290, 320, 360, 413, 425, 476, 523, 555, 568, 604, 661, 704, 742, 747, 786, 796, 844, 865, 890, 899, 908, 942, 964, 972, 995, 1020, 1034, 1041, 1063, 1072, 1125, 1131, 1154, 1177, 1181, 1188, 1200, 1217, 1223, 1251, 1260, 1265, 1273, 1307, 1318, 1322, 1328, 1350, 1359, 1370, 1388, 1404, 1463, 1479, 1482, 1488, 1490, 1500, 1504, 1518, 1525, 1534, 1766, 1780, 2932, 3012, 3044, 3059, 3065, 3073, 3074, 3075, 3078, 3107, 3109, 3116, 3122, 3136, 3136, 3137, 3154
Zero-point energy: 176.3 kcal/mol
Entropy at 298.15 K (vibrations below 60 cm^-1 counted as 60): 560.2 J/(mol K)
Rotational constants (GHz): 0.979, 0.210, 0.199

### CO[C@]1(C=O)OC[C@H](C(N)=O)CC[C@@H]1C(=O)O, C10H15NO6

Frequencies (harmonic, cm-1): 40, 66, 70, 90, 113, 130, 146, 166, 181, 192, 223, 237, 253, 292, 306, 323, 335, 381, 434, 445, 450, 459, 482, 522, 531, 581, 608, 643, 677, 690, 695, 728, 799, 838, 865, 888, 930, 963, 982, 1001, 1050, 1054, 1063, 1106, 1120, 1130, 1149, 1158, 1176, 1189, 1208, 1238, 1250, 1263, 1300, 1307, 1339, 1349, 1358, 1372, 1390, 1394, 1398, 1420, 1426, 1481, 1494, 1497, 1514, 1518, 1525, 1634, 1757, 1789, 1816, 2988, 3033, 3043, 3044, 3050, 3063, 3072, 3109, 3113, 3116, 3131, 3158, 3576, 3711, 3769
Zero-point energy: 162.9 kcal/mol
Entropy at 298.15 K (vibrations below 60 cm^-1 counted as 60): 539.9 J/(mol K)
Rotational constants (GHz): 0.766, 0.361, 0.336